## Calculated conformers of C=C[C@@H](Br)Cc1ccc(Cl)cc1 (gas phase, atoms numbered as in the SMILES, hydrogens last, ±0.1 kcal/mol)

conformer	shape	energy above the lowest (kcal/mol)
1	C1-C2-C3-Br4 118°; C2-C3-C5-C6 68°; C3-C5-C6-C7 83°	0.00
2	C1-C2-C3-Br4 115°; C2-C3-C5-C6 175°; C3-C5-C6-C7 100°	0.28
3	C1-C2-C3-Br4 118°; C2-C3-C5-C6 -53°; C3-C5-C6-C7 -92°	0.52
4	C1-C2-C3-Br4 -121°; C2-C3-C5-C6 174°; C3-C5-C6-C7 -76°	0.88